**Reaction enthalpies from bond strengths, computed (isolated molecules, 298.15 K, bond dissociation enthalpies in kcal/mol, from a machine-learned potential, ±0.5 kcal/mol)**

NCCNC(=O)C(N)N + hydrogen chloride, Cl → NCCNC(=O)C(N)Cl + ammonia, N: ΔH -1.9 kcal/mol
  broken: C-N in NCCNC(=O)C(N)N 72.7, Cl-H in hydrogen chloride, Cl 103.0
  formed: C-Cl in NCCNC(=O)C(N)Cl 70.4, N-H in ammonia, N 107.2